A distorted molecule: calculated positions (Å), displacements from the relaxed shape (Å), forces (eV/Å, ±0.009) and work on the way back, half of force times distance (eV); atoms in the order of the SMILES, hydrogens last

**CC(C)C[C@@H](F)[S@](C)=O**

atom x y z dx dy dz Fx Fy Fz work
C1 -2.09 0.69 -0.72 -0.12 0.02 0.04 4.95 -0.82 0.26 0.30
C2 -0.53 0.60 -1.40 0.05 -0.05 -0.04 -3.40 4.22 0.93 0.21
C3 -0.27 1.93 -2.23 0.06 0.01 -0.05 -6.80 -0.99 2.04 0.26
C4 0.42 0.56 -0.32 -0.09 0.03 -0.02 4.22 -2.12 1.24 0.23
C5 0.45 -0.82 0.44 -0.01 -0.06 -0.04 -0.02 3.73 2.19 0.16
F6 0.71 -1.83 -0.34 0.02 0.01 0.01 0.47 -2.14 -1.83 0.02
S7 1.77 -0.74 1.85 0.01 0.02 0.08 0.56 -2.86 -4.46 0.20
C8 1.33 -2.37 2.48 0.02 -0.02 0.01 -3.40 1.62 -0.79 0.05
O9 1.31 0.29 2.69 -0.03 0.01 -0.04 -1.42 2.76 2.92 0.02
H10 -2.11 1.50 0.01 -0.04 0.00 0.05 -0.08 0.29 -0.24 0.00
H11 -2.16 -0.24 -0.19 0.05 0.01 0.04 -0.72 -0.46 0.16 0.02
H12 -2.68 0.78 -1.53 0.04 -0.03 0.00 -2.26 0.31 -1.77 0.05
H13 -0.43 -0.25 -2.00 0.07 -0.04 0.03 -0.15 -1.48 -1.11 -0.01
H14 -0.43 2.78 -1.55 -0.03 -0.02 -0.01 0.27 -0.41 -0.42 0.00
H15 0.62 1.94 -2.65 -0.03 0.03 -0.01 4.55 0.10 -2.13 0.06
H16 -1.10 1.99 -3.02 -0.02 -0.03 -0.05 1.34 0.05 0.93 0.04
H17 1.45 0.64 -0.79 -0.05 0.04 -0.03 -0.64 -0.20 0.38 -0.01
H18 0.49 1.33 0.44 0.06 -0.01 0.02 -0.89 0.28 0.00 0.03
H19 -0.50 -0.93 0.96 -0.01 -0.01 -0.04 0.03 -0.38 0.16 0.00
H20 1.34 -3.12 1.73 -0.07 0.00 0.02 0.42 -0.43 -0.65 0.02
H21 2.03 -2.50 3.22 0.03 0.04 -0.07 1.53 -0.92 2.22 0.07
H22 0.26 -2.29 2.85 -0.03 -0.01 0.01 1.41 -0.15 -0.03 0.02

Sum of the work: 1.75 eV. Energy above the relaxed shape: 1.83 eV